Computed enthalpies of homolysis (isolated molecules, 298.15 K, from a machine-learned potential, ±0.6 kcal/mol)

**OCCn1cncn1**

bond: radicals formed, enthalpy of homolysis (kcal/mol)
- C-H: OCCn1[c]ncn1 + [H], 118.7
- C-H: OCCn1cn[c]n1 + [H], 118.7
- O-H: [O]CCn1cncn1 + [H], 107.6
- C-N: [CH2]CO + C1=NC=N[N]1, 99.1
- C-O: [OH] + [CH2]Cn1cncn1, 97.4
- C-H: OC[CH]n1cncn1 + [H], 95.0
- C-H: O[CH]Cn1cncn1 + [H], 94.6
- C-C: [CH2]O + [CH2]n1cncn1, 84.1

**CC(=O)Oc1cc(Br)cc(C(C)=O)n1**

- C-H: CC(=O)Oc1cc(Br)[c]c(C(C)=O)n1 + [H], 117.3
- C-H: CC(=O)Oc1[c]c(Br)cc(C(C)=O)n1 + [H], 116.2
- C-H: [CH2]C(=O)Oc1cc(Br)cc(C(C)=O)n1 + [H], 98.8
- C-O: CC([O])=O + CC(=O)c1cc(Br)c[c]n1, 98.4
- C-H: [CH2]C(=O)c1cc(Br)cc(OC(C)=O)n1 + [H], 95.6
- C-C: CC(=O)Oc1cc(Br)c[c]n1 + C[C]=O, 94.6
- C-C: [CH3] + CC(=O)c1cc(Br)cc(O[C]=O)n1, 93.2
- C-C: CC(=O)Oc1cc(Br)cc([C]=O)n1 + [CH3], 89.4
- C-O: C[C]=O + CC(=O)c1cc(Br)cc([O])n1, 81.3
- C-Br: CC(=O)Oc1c[c]cc(C(C)=O)n1 + [Br], 81.0

**C#CCC(=O)c1cccc(C(=O)O)c1**

- C-H: [C]#CCC(=O)c1cccc(C(=O)O)c1 + [H], 133.8
- C-C: [C]#C + [CH2]C(=O)c1cccc(C(=O)O)c1, 117.7
- C-H: C#CCC(=O)c1cc[c]c(C(=O)O)c1 + [H], 114.0
- C-H: C#CCC(=O)c1[c]c(C(=O)O)ccc1 + [H], 113.3
- C-H: C#CCC(=O)c1c[c]cc(C(=O)O)c1 + [H], 113.2
- C-H: C#CCC(=O)c1[c]ccc(C(=O)O)c1 + [H], 112.7
- O-H: C#CCC(=O)c1cccc(C([O])=O)c1 + [H], 109.9
- C-O: C#CCC(=O)c1cccc([C]=O)c1 + [OH], 109.9
- C-C: C#CCC(=O)c1c[c]ccc1 + O=[C]O, 106.7
- C-C: C#CC[C]=O + O=C(O)c1c[c]ccc1, 98.8
- C-H: C#C[CH]C(=O)c1cccc(C(=O)O)c1 + [H], 85.3
- C-C: C#C[CH2] + O=[C]c1cccc(C(=O)O)c1, 72.0

**NNC1CCC(S(=O)(=O)Nc2ccccc2)CC1**

- C-H: NNC1CCC(S(=O)(=O)Nc2[c]cccc2)CC1 + [H], 114.3
- C-H: NNC1CCC(S(=O)(=O)Nc2cc[c]cc2)CC1 + [H], 113.5
- C-H: NNC1CCC(S(=O)(=O)Nc2c[c]ccc2)CC1 + [H], 112.4
- C-N: [NH]S(=O)(=O)C1CCC(NN)CC1 + [c]1ccccc1, 102.6
- C-H: NNC1[CH]CC(S(=O)(=O)Nc2ccccc2)CC1 + [H], 100.2
- C-H: NNC1C[CH]C(S(=O)(=O)Nc2ccccc2)CC1 + [H], 98.0
- C-H: NNC1CC[C](S(=O)(=O)Nc2ccccc2)CC1 + [H], 96.2
- N-H: NNC1CCC(S(=O)(=O)[N]c2ccccc2)CC1 + [H], 91.6
- C-H: NN[C]1CCC(S(=O)(=O)Nc2ccccc2)CC1 + [H], 91.2
- N-H: [NH]NC1CCC(S(=O)(=O)Nc2ccccc2)CC1 + [H], 80.9
- N-H: N[N]C1CCC(S(=O)(=O)Nc2ccccc2)CC1 + [H], 79.7
- C-S: NNC1CC[CH]CC1 + O=[S](=O)Nc1ccccc1, 74.9
- C-N: [NH]N + O=S(=O)(Nc1ccccc1)C1CC[CH]CC1, 67.2
- N-N: [NH2] + [NH]C1CCC(S(=O)(=O)Nc2ccccc2)CC1, 64.5
- N-S: NNC1CCC([S](=O)=O)CC1 + [NH]c1ccccc1, 61.4